Heats of reaction, computed (isolated molecules, 298.15 K, ±0.8 kcal/mol)

reaction: heat of reaction (kcal/mol) | ΔG (kcal/mol)
methylamine, CN + Cc1cccc(NC(=O)Cc2ccccc2)c1 → NCc1cccc(NC(=O)Cc2ccccc2)c1 + methane, C: -4.1 | -1.6
Nc1cc(NC(=O)CC(=O)O)ccc1[N+](=O)[O-] + water, O → Nc1cccc(NC(=O)CC(=O)O)c1 + nitric acid, O[N+](=O)[O-]: 33.6 | 32.3
Nc1cccc(N)c1 + O=C(O)CC(F)(F)F → Nc1cccc(NC(=O)CC(F)(F)F)c1 + water, O: -4.0 | -2.4
Nc1ccc(Cl)c(NC(=O)CC2CC2)c1 + hydrogen chloride, Cl → Nc1cccc(NC(=O)CC2CC2)c1 + chlorine, ClCl: 30.5 | 29.8
Nc1cccc(NC(=O)C(Cl)C=O)c1 + hydrogen chloride, Cl → Nc1cccc(NC(=O)CC=O)c1 + chlorine, ClCl: 25.0 | 24.1
Nc1cccc(NC(=O)C(Cl)CO)c1 + hydrogen chloride, Cl → Nc1cccc(NC(=O)CCO)c1 + chlorine, ClCl: 27.3 | 26.5
Nc1cccc(NC(=O)C(Cl)Cl)c1 + hydrogen chloride, Cl → Nc1cccc(NC(=O)CCl)c1 + chlorine, ClCl: 23.2 | 22.5
Nc1cccc(NC(=O)CO)c1[N+](=O)[O-] + water, O → Nc1cccc(NC(=O)CO)c1 + nitric acid, O[N+](=O)[O-]: 29.5 | 27.4
Nc1cccc(C(F)(F)F)c1 + O=C(O)CBr → O=C(CBr)Nc1cccc(C(F)(F)F)c1 + water, O: -5.0 | -3.0
bromomethane, CBr + CC(=O)Nc1cccc(CO)c1 → O=C(CBr)Nc1cccc(CO)c1 + methane, C: -2.4 | -0.3
Nc1cccc(Cc2ccccc2)c1 + O=C(O)CBr → O=C(CBr)Nc1cccc(Cc2ccccc2)c1 + water, O: -6.2 | -3.7
bromomethane, CBr + CC(=O)Nc1cccc(F)c1 → O=C(CBr)Nc1cccc(F)c1 + methane, C: -2.3 | -0.2